Bond dissociation enthalpy by substituent (calculated, gas phase, 298.15 K, ±0.02 eV)

substituent: molecule, product, bond dissociation enthalpy (eV)
carbamoyl: Cc1cccc(C(=O)OCC(N)=O)c1, Cc1cc[c]c(C(=O)OCC(N)=O)c1 + [H], 4.904
aminomethyl: Cc1cccc(C(=O)OCCN)c1, Cc1cc[c]c(C(=O)OCCN)c1 + [H], 4.929
tert-butyl: Cc1cccc(C(=O)OCC(C)(C)C)c1, Cc1cc[c]c(C(=O)OCC(C)(C)C)c1 + [H], 4.935
vinyl: C=CCOC(=O)c1cccc(C)c1, C=CCOC(=O)c1[c]ccc(C)c1 + [H], 4.935
isopropyl: Cc1cccc(C(=O)OCC(C)C)c1, Cc1cc[c]c(C(=O)OCC(C)C)c1 + [H], 4.936
amino: Cc1cccc(C(=O)OCN)c1, Cc1cc[c]c(C(=O)OCN)c1 + [H], 4.938
ethyl: CCCOC(=O)c1cccc(C)c1, CCCOC(=O)c1[c]ccc(C)c1 + [H], 4.938
chloro: Cc1cccc(C(=O)OCCl)c1, Cc1cc[c]c(C(=O)OCCl)c1 + [H], 4.939
phenyl: Cc1cccc(C(=O)OCc2ccccc2)c1, Cc1cc[c]c(C(=O)OCc2ccccc2)c1 + [H], 4.940
cyclopropyl: Cc1cccc(C(=O)OCC2CC2)c1, Cc1cc[c]c(C(=O)OCC2CC2)c1 + [H], 4.940
methyl: CCOC(=O)c1cccc(C)c1, CCOC(=O)c1[c]ccc(C)c1 + [H], 4.941
dimethylamino: Cc1cccc(C(=O)OCN(C)C)c1, Cc1cc[c]c(C(=O)OCN(C)C)c1 + [H], 4.941
acetyl: CC(=O)COC(=O)c1cccc(C)c1, CC(=O)COC(=O)c1[c]ccc(C)c1 + [H], 4.941
H: COC(=O)c1cccc(C)c1, COC(=O)c1[c]ccc(C)c1 + [H], 4.942
hydroxymethyl: Cc1cccc(C(=O)OCCO)c1, Cc1cc[c]c(C(=O)OCCO)c1 + [H], 4.944
carboxy: Cc1cccc(C(=O)OCC(=O)O)c1, Cc1cc[c]c(C(=O)OCC(=O)O)c1 + [H], 4.944
mercapto: Cc1cccc(C(=O)OCS)c1, Cc1cc[c]c(C(=O)OCS)c1 + [H], 4.946
methoxycarbonyl: COC(=O)COC(=O)c1cccc(C)c1, COC(=O)COC(=O)c1[c]ccc(C)c1 + [H], 4.946
benzyl: Cc1cccc(C(=O)OCCc2ccccc2)c1, Cc1cc[c]c(C(=O)OCCc2ccccc2)c1 + [H], 4.946
fluoro: Cc1cccc(C(=O)OCF)c1, Cc1cc[c]c(C(=O)OCF)c1 + [H], 4.946
bromo: Cc1cccc(C(=O)OCBr)c1, Cc1cc[c]c(C(=O)OCBr)c1 + [H], 4.947
nitro: Cc1cccc(C(=O)OC[N+](=O)[O-])c1, Cc1cc[c]c(C(=O)OC[N+](=O)[O-])c1 + [H], 4.948
formyl: Cc1cccc(C(=O)OCC=O)c1, Cc1cc[c]c(C(=O)OCC=O)c1 + [H], 4.948
methylthio: CSCOC(=O)c1cccc(C)c1, CSCOC(=O)c1[c]ccc(C)c1 + [H], 4.949
methoxy: COCOC(=O)c1cccc(C)c1, COCOC(=O)c1[c]ccc(C)c1 + [H], 4.949
hydroxy: Cc1cccc(C(=O)OCO)c1, Cc1cc[c]c(C(=O)OCO)c1 + [H], 4.950
ethynyl: C#CCOC(=O)c1cccc(C)c1, C#CCOC(=O)c1[c]ccc(C)c1 + [H], 4.952
cyano: Cc1cccc(C(=O)OCC#N)c1, Cc1cc[c]c(C(=O)OCC#N)c1 + [H], 4.955
trifluoromethyl: Cc1cccc(C(=O)OCC(F)(F)F)c1, Cc1cc[c]c(C(=O)OCC(F)(F)F)c1 + [H], 4.955
acetamido: CC(=O)NCOC(=O)c1cccc(C)c1, CC(=O)NCOC(=O)c1[c]ccc(C)c1 + [H], 4.956
acetoxy: CC(=O)OCOC(=O)c1cccc(C)c1, CC(=O)OCOC(=O)c1[c]ccc(C)c1 + [H], 4.958
methylsulfonyl: Cc1cccc(C(=O)OCS(C)(=O)=O)c1, Cc1cc[c]c(C(=O)OCS(C)(=O)=O)c1 + [H], 4.964

acetoxy: CC(=O)Oc1cccc2cc([N+](=O)[O-])[nH]c12, CC(=O)Oc1c[c]cc2cc([N+](=O)[O-])[nH]c12 + [H], 4.890
dimethylamino: CN(C)c1cccc2cc([N+](=O)[O-])[nH]c12, CN(C)c1c[c]cc2cc([N+](=O)[O-])[nH]c12 + [H], 4.894
methoxy: COc1cccc2cc([N+](=O)[O-])[nH]c12, COc1c[c]cc2cc([N+](=O)[O-])[nH]c12 + [H], 4.903
amino: Nc1cccc2cc([N+](=O)[O-])[nH]c12, Nc1c[c]cc2cc([N+](=O)[O-])[nH]c12 + [H], 4.905
tert-butyl: CC(C)(C)c1cccc2cc([N+](=O)[O-])[nH]c12, CC(C)(C)c1c[c]cc2cc([N+](=O)[O-])[nH]c12 + [H], 4.906
cyclopropyl: O=[N+]([O-])c1cc2cccc(C3CC3)c2[nH]1, O=[N+]([O-])c1cc2c[c]cc(C3CC3)c2[nH]1 + [H], 4.908
isopropyl: CC(C)c1cccc2cc([N+](=O)[O-])[nH]c12, CC(C)c1c[c]cc2cc([N+](=O)[O-])[nH]c12 + [H], 4.908
ethyl: CCc1cccc2cc([N+](=O)[O-])[nH]c12, CCc1c[c]cc2cc([N+](=O)[O-])[nH]c12 + [H], 4.909
methyl: Cc1cccc2cc([N+](=O)[O-])[nH]c12, Cc1c[c]cc2cc([N+](=O)[O-])[nH]c12 + [H], 4.910
aminomethyl: NCc1cccc2cc([N+](=O)[O-])[nH]c12, NCc1c[c]cc2cc([N+](=O)[O-])[nH]c12 + [H], 4.912
methylthio: CSc1cccc2cc([N+](=O)[O-])[nH]c12, CSc1c[c]cc2cc([N+](=O)[O-])[nH]c12 + [H], 4.912
hydroxy: O=[N+]([O-])c1cc2cccc(O)c2[nH]1, O=[N+]([O-])c1cc2c[c]cc(O)c2[nH]1 + [H], 4.913
phenyl: O=[N+]([O-])c1cc2cccc(-c3ccccc3)c2[nH]1, O=[N+]([O-])c1cc2c[c]cc(-c3ccccc3)c2[nH]1 + [H], 4.913
hydroxymethyl: O=[N+]([O-])c1cc2cccc(CO)c2[nH]1, O=[N+]([O-])c1cc2c[c]cc(CO)c2[nH]1 + [H], 4.917
H: O=[N+]([O-])c1cc2ccccc2[nH]1, O=[N+]([O-])c1cc2c[c]ccc2[nH]1 + [H], 4.917
mercapto: O=[N+]([O-])c1cc2cccc(S)c2[nH]1, O=[N+]([O-])c1cc2c[c]cc(S)c2[nH]1 + [H], 4.918
vinyl: C=Cc1cccc2cc([N+](=O)[O-])[nH]c12, C=Cc1c[c]cc2cc([N+](=O)[O-])[nH]c12 + [H], 4.919
bromo: O=[N+]([O-])c1cc2cccc(Br)c2[nH]1, O=[N+]([O-])c1cc2c[c]cc(Br)c2[nH]1 + [H], 4.921
chloro: O=[N+]([O-])c1cc2cccc(Cl)c2[nH]1, O=[N+]([O-])c1cc2c[c]cc(Cl)c2[nH]1 + [H], 4.924
ethynyl: C#Cc1cccc2cc([N+](=O)[O-])[nH]c12, C#Cc1c[c]cc2cc([N+](=O)[O-])[nH]c12 + [H], 4.925
carbamoyl: NC(=O)c1cccc2cc([N+](=O)[O-])[nH]c12, NC(=O)c1c[c]cc2cc([N+](=O)[O-])[nH]c12 + [H], 4.927
acetyl: CC(=O)c1cccc2cc([N+](=O)[O-])[nH]c12, CC(=O)c1c[c]cc2cc([N+](=O)[O-])[nH]c12 + [H], 4.927
acetamido: CC(=O)Nc1cccc2cc([N+](=O)[O-])[nH]c12, CC(=O)Nc1c[c]cc2cc([N+](=O)[O-])[nH]c12 + [H], 4.928
fluoro: O=[N+]([O-])c1cc2cccc(F)c2[nH]1, O=[N+]([O-])c1cc2c[c]cc(F)c2[nH]1 + [H], 4.928
methoxycarbonyl: COC(=O)c1cccc2cc([N+](=O)[O-])[nH]c12, COC(=O)c1c[c]cc2cc([N+](=O)[O-])[nH]c12 + [H], 4.929
carboxy: O=C(O)c1cccc2cc([N+](=O)[O-])[nH]c12, O=C(O)c1c[c]cc2cc([N+](=O)[O-])[nH]c12 + [H], 4.933
formyl: O=Cc1cccc2cc([N+](=O)[O-])[nH]c12, O=Cc1c[c]cc2cc([N+](=O)[O-])[nH]c12 + [H], 4.935
methylsulfonyl: CS(=O)(=O)c1cccc2cc([N+](=O)[O-])[nH]c12, CS(=O)(=O)c1c[c]cc2cc([N+](=O)[O-])[nH]c12 + [H], 4.940
trifluoromethyl: O=[N+]([O-])c1cc2cccc(C(F)(F)F)c2[nH]1, O=[N+]([O-])c1cc2c[c]cc(C(F)(F)F)c2[nH]1 + [H], 4.945
cyano: N#Cc1cccc2cc([N+](=O)[O-])[nH]c12, N#Cc1c[c]cc2cc([N+](=O)[O-])[nH]c12 + [H], 4.946
nitro: O=[N+]([O-])c1cc2cccc([N+](=O)[O-])c2[nH]1, O=[N+]([O-])c1cc2c[c]cc([N+](=O)[O-])c2[nH]1 + [H], 4.954

cyclopropyl: COCC(=O)N(C)CC1CC1, [CH2]N(CC1CC1)C(=O)COC + [H], 3.997
methyl: CCN(C)C(=O)COC, [CH2]N(CC)C(=O)COC + [H], 4.006
isopropyl: COCC(=O)N(C)CC(C)C, [CH2]N(CC(C)C)C(=O)COC + [H], 4.006
ethyl: CCCN(C)C(=O)COC, [CH2]N(CCC)C(=O)COC + [H], 4.011
aminomethyl: COCC(=O)N(C)CCN, [CH2]N(CCN)C(=O)COC + [H], 4.015
tert-butyl: COCC(=O)N(C)CC(C)(C)C, [CH2]N(CC(C)(C)C)C(=O)COC + [H], 4.018
H: COCC(=O)N(C)C, [CH2]N(C)C(=O)COC + [H], 4.027
phenyl: COCC(=O)N(C)Cc1ccccc1, [CH2]N(Cc1ccccc1)C(=O)COC + [H], 4.038
benzyl: COCC(=O)N(C)CCc1ccccc1, [CH2]N(CCc1ccccc1)C(=O)COC + [H], 4.046
amino: COCC(=O)N(C)CN, [CH2]N(CN)C(=O)COC + [H], 4.057
acetamido: COCC(=O)N(C)CNC(C)=O, [CH2]N(CNC(C)=O)C(=O)COC + [H], 4.059
dimethylamino: COCC(=O)N(C)CN(C)C, [CH2]N(CN(C)C)C(=O)COC + [H], 4.069
vinyl: C=CCN(C)C(=O)COC, [CH2]N(CC=C)C(=O)COC + [H], 4.071
methoxy: COCC(=O)N(C)COC, [CH2]N(COC)C(=O)COC + [H], 4.073
methylthio: COCC(=O)N(C)CSC, [CH2]N(CSC)C(=O)COC + [H], 4.074
ethynyl: C#CCN(C)C(=O)COC, C#CCN([CH2])C(=O)COC + [H], 4.076
carbamoyl: COCC(=O)N(C)CC(N)=O, [CH2]N(CC(N)=O)C(=O)COC + [H], 4.079
mercapto: COCC(=O)N(C)CS, [CH2]N(CS)C(=O)COC + [H], 4.080
hydroxy: COCC(=O)N(C)CO, [CH2]N(CO)C(=O)COC + [H], 4.081
hydroxymethyl: COCC(=O)N(C)CCO, [CH2]N(CCO)C(=O)COC + [H], 4.082
acetyl: COCC(=O)N(C)CC(C)=O, [CH2]N(CC(C)=O)C(=O)COC + [H], 4.088
formyl: COCC(=O)N(C)CC=O, [CH2]N(CC=O)C(=O)COC + [H], 4.091
cyano: COCC(=O)N(C)CC#N, [CH2]N(CC#N)C(=O)COC + [H], 4.096
methoxycarbonyl: COCC(=O)N(C)CC(=O)OC, [CH2]N(CC(=O)OC)C(=O)COC + [H], 4.098
acetoxy: COCC(=O)N(C)COC(C)=O, [CH2]N(COC(C)=O)C(=O)COC + [H], 4.110
carboxy: COCC(=O)N(C)CC(=O)O, [CH2]N(CC(=O)O)C(=O)COC + [H], 4.115
methylsulfonyl: COCC(=O)N(C)CS(C)(=O)=O, [CH2]N(CS(C)(=O)=O)C(=O)COC + [H], 4.127
fluoro: COCC(=O)N(C)CF, [CH2]N(CF)C(=O)COC + [H], 4.137
trifluoromethyl: COCC(=O)N(C)CC(F)(F)F, [CH2]N(CC(F)(F)F)C(=O)COC + [H], 4.141
chloro: COCC(=O)N(C)CCl, [CH2]N(CCl)C(=O)COC + [H], 4.142
bromo: COCC(=O)N(C)CBr, [CH2]N(CBr)C(=O)COC + [H], 4.148
nitro: COCC(=O)N(C)C[N+](=O)[O-], [CH2]N(C[N+](=O)[O-])C(=O)COC + [H], 4.158